Calculated positions (Å), a relaxed molecule. Atoms in no particular order

atom x y z
C1 0.757 0.118 -0.248
H2 2.009 1.744 0.689
H3 1.542 -1.867 -0.506
H4 -0.197 0.332 1.517
O5 2.578 1.680 -0.103
H6 -1.547 -2.965 0.796
H7 -3.791 0.588 -1.161
C8 1.995 0.753 -0.873
N9 0.249 0.941 0.840
C10 1.180 -1.242 0.313
H11 -0.186 2.631 -0.301
H12 0.027 -0.022 -1.050
C13 -2.908 0.981 -0.719
H14 -0.415 -3.083 -0.570
H15 -0.962 2.578 1.269
H16 -1.414 -1.624 -0.357
O17 0.135 -1.871 1.018
C18 -1.916 1.446 -0.219
C19 -0.694 1.972 0.405
H20 1.986 -1.100 1.033
C21 -0.861 -2.408 0.166
O22 2.433 0.418 -1.938

Bonds of each atom but hydrogen, with their lengths:
C1: C8 1.525, N9 1.456, C10 1.531, H12 1.093
O5: H2 0.977, C8 1.339
C8: C1 1.525, O5 1.339, O22 1.199
N9: C1 1.456, H4 1.014, C19 1.463
C10: C1 1.531, H3 1.092, O17 1.409, H20 1.090
C13: H7 1.063, C18 1.204
O17: C10 1.409, C21 1.416
C18: C13 1.204, C19 1.469
C19: N9 1.463, H11 1.091, H15 1.089, C18 1.469
C21: H6 1.085, H14 1.094, H16 1.093, O17 1.416
O22: C8 1.199

Double bond: C8=O22
Triple bond: C13#C18

SMILES: C#CCN[C@H](COC)C(=O)O

Atoms in the order of the SMILES: C13, C18, C19, N9, C1, C10, O17, C21, C8, O22, O5